## Calculated geometry (isolated molecules, Å, at the energy minimum)

### COC/C=C\C[SiH3], C5H12OSi

19
COC/C=C\C[SiH3] C5H12OSi
H 1.6970 0.8034 2.0131
H -0.2931 -0.2663 1.3731
H -1.5485 -2.4615 -0.2459
C -0.8196 1.0261 -0.2680
H 1.0344 -1.0101 -0.1327
H -0.3576 0.6947 -2.2645
Si -0.5553 -2.4307 -1.3379
H -1.2673 -2.3387 -2.6276
O -0.1639 1.7096 1.9601
C 1.2284 1.7557 1.7416
H 0.2345 -3.6790 -1.3135
C -0.7879 0.6937 1.1918
H 1.3472 -0.9681 -1.8596
H 1.6263 2.5411 2.3773
H -1.8040 0.6224 1.5776
H 1.4677 1.9788 0.6987
C -0.2296 0.3351 -1.2494
C 0.5554 -0.9337 -1.1097
H -1.3639 1.9274 -0.5245

Rotational constants (GHz): 4.449, 0.903, 0.899

### CP(C)/C=C\C[SiH3], C5H13PSi

20
CP(C)/C=C\C[SiH3] C5H13PSi
C 0.3187 0.4979 0.8787
H -2.2259 0.2589 -0.7773
H -1.7742 -2.2075 2.3981
C -1.0086 -1.4328 2.3609
H -0.1030 -1.8276 2.8183
H -0.1450 0.6773 -2.6871
H 1.6747 2.2424 -2.7032
H 1.9249 0.1087 -3.7789
C 1.3948 0.8356 0.1536
H 1.8990 1.7674 0.3930
H -1.3510 -0.5699 2.9346
Si 1.3243 0.8093 -2.6255
C 1.9480 0.0804 -1.0119
C -2.2832 -0.1934 0.2116
H -2.5410 0.5765 0.9405
H -3.0694 -0.9481 0.1988
H 0.0105 1.1682 1.6784
H 1.6431 -0.9666 -0.9782
H 3.0388 0.1201 -1.0111
P -0.6754 -0.9968 0.6068

Rotational constants (GHz): 3.307, 0.848, 0.761

### C[S@@](=O)/C=C/C[SiH3], C4H10OSSi

17
C[S@@](=O)/C=C/C[SiH3] C4H10OSSi
H -0.7248 -1.8001 1.7437
C 0.5654 0.8377 -0.0904
H -1.1717 -1.5033 3.4522
H -0.4555 1.6114 -1.8082
H 0.6883 -0.1093 -4.0054
S -0.2324 0.4132 2.4441
H 1.2938 1.8301 -1.8328
H 1.5330 0.5895 0.3363
H -2.2181 -0.8870 2.1452
C -1.1935 -1.1079 2.4399
Si 0.6891 -0.4300 -2.5644
C -0.4834 0.7928 0.7295
H -0.4321 -1.3427 -2.2675
H -1.4976 1.0375 0.4363
H 1.9587 -1.0942 -2.2136
C 0.4948 1.1419 -1.5492
O 1.1863 0.0205 2.6043

Rotational constants (GHz): 3.810, 0.740, 0.711

### C[S@@](=O)/C=C\C[SiH3], C4H10OSSi

17
C[S@@](=O)/C=C\C[SiH3] C4H10OSSi
S -0.8491 1.0718 1.5689
H 1.5233 0.4660 -3.1884
H -1.4106 -1.8572 -0.6890
C -1.1536 -0.5174 0.8462
H -0.8074 1.0627 -1.4011
H -1.2936 -0.2574 -2.4913
H 1.3145 -1.7503 -2.2890
H 0.9568 1.4603 3.0264
H -1.4752 -1.2425 1.5853
C -1.1271 -0.8363 -0.4529
H 0.3739 -0.2203 3.1729
Si 1.1077 -0.3137 -2.0060
C 0.6239 0.5810 2.4803
H 1.3783 0.2625 1.7644
C -0.7015 0.0011 -1.6122
O -0.4019 2.0321 0.5327
H 1.9415 0.0575 -0.8472

Rotational constants (GHz): 2.959, 1.032, 0.973

### F/C=C/C[SiH3], C3H7FSi

12
F/C=C/C[SiH3] C3H7FSi
H 0.1393 1.4788 -1.0610
C 0.2508 0.1888 0.7549
H -0.4721 -0.2305 1.4575
C -0.4504 0.9090 -0.3536
F -2.3565 1.4843 -1.5628
H 2.2925 -0.6533 -0.8834
H 0.8765 0.8831 1.3205
H 2.0999 -1.8136 1.2131
H -2.4660 0.3219 0.0883
C -1.7616 0.8533 -0.5350
H 0.5066 -2.2249 -0.5447
Si 1.3411 -1.1971 0.1063

Rotational constants (GHz): 13.008, 1.458, 1.401